Distorted molecules: calculated positions (Å) and forces (eV/Å, ±0.009); atoms in the order of the SMILES, hydrogens last

CC(=O)N[C@H](CCC#N)C(=O)O:

Energy above the relaxed shape: 2.937 eV

atom,x (Å),y (Å),z (Å),Fx (eV/Å),Fy (eV/Å),Fz (eV/Å)
C1,-1.902,-1.112,-2.208,2.095,-0.008,0.933
C2,-1.524,-0.083,-1.096,-4.159,0.104,-2.352
O3,-2.423,0.776,-0.869,1.904,-0.867,0.698
N4,-0.350,-0.143,-0.504,-4.195,2.701,-0.318
C5,-0.078,0.871,0.387,4.359,2.869,1.433
C6,1.515,1.010,0.548,-2.905,-8.282,-11.076
C7,2.268,-0.210,0.991,-0.111,-0.897,-1.507
C8,2.238,-1.419,0.147,0.321,5.570,4.206
N9,2.046,-2.193,-0.622,-0.910,-4.940,-4.457
C10,-0.587,0.635,1.831,-0.520,1.952,-2.186
O11,0.105,0.628,2.781,1.813,-0.650,1.912
O12,-1.872,0.714,1.919,-2.663,-0.186,-1.433
H13,-2.710,-1.728,-1.792,-0.173,0.578,-0.572
H14,-1.037,-1.847,-2.320,-0.978,1.011,-0.475
H15,-2.123,-0.487,-3.123,0.044,-1.220,1.023
H16,0.135,-0.889,-0.740,3.541,-3.878,-0.779
H17,-0.405,1.905,-0.101,0.160,-2.191,1.443
H18,1.949,1.253,-0.553,-1.126,-0.223,2.332
H19,1.730,1.687,1.088,2.605,9.021,7.212
H20,1.957,-0.444,1.928,-1.139,-1.044,2.774
H21,3.273,0.002,1.135,2.025,0.778,-0.004
H22,-2.224,0.853,0.978,0.011,-0.203,1.193

[N-]=[N+]=NC(=O)[C@H]1CCC[C@H]1C(=O)O:

Energy above the relaxed shape: 9.734 eV

atom,x (Å),y (Å),z (Å),Fx (eV/Å),Fy (eV/Å),Fz (eV/Å)
N1,0.900,-4.835,0.394,-0.105,1.436,0.665
N2,0.742,-3.731,0.337,-0.134,0.541,-2.669
N3,0.755,-2.371,-0.370,0.328,-2.544,1.567
C4,-0.520,-1.873,-0.264,-0.975,-0.608,3.034
O5,-1.522,-2.494,0.195,2.343,2.236,-1.757
C6,-0.282,-0.351,-0.538,-23.594,-13.179,-11.129
C7,-1.726,0.553,-0.432,0.305,-1.418,-0.357
C8,-1.223,1.921,-0.140,5.670,-5.416,-4.017
C9,0.349,1.840,-0.653,-2.025,-1.541,0.260
C10,0.680,0.299,-0.378,20.871,12.397,2.851
C11,1.006,0.098,1.056,2.939,2.250,1.163
O12,0.240,-0.332,1.828,0.953,0.047,1.346
O13,2.695,0.797,1.460,-5.046,-2.375,3.794
H14,-0.432,-0.495,-1.873,0.480,0.333,2.983
H15,-2.526,0.442,-1.241,1.847,0.109,0.485
H16,-2.248,0.216,0.408,-0.687,-0.860,1.480
H17,-1.652,2.609,-0.631,-3.227,5.146,-3.483
H18,-1.139,2.115,0.782,0.022,1.366,7.044
H19,0.271,1.907,-1.734,0.520,0.269,-0.137
H20,1.077,2.485,-0.197,0.092,0.388,0.018
H21,1.712,0.032,-0.927,-2.182,0.569,0.943
H22,2.418,0.625,2.528,1.602,0.853,-4.085

CS(=O)(=O)/C=C/[C@H](C#N)C=O:

Energy above the relaxed shape: 1.866 eV

atom,x (Å),y (Å),z (Å),Fx (eV/Å),Fy (eV/Å),Fz (eV/Å)
C1,-0.357,2.389,1.887,-0.726,3.854,-2.306
S2,-0.995,1.798,0.301,9.114,3.889,-1.109
O3,-2.207,1.249,0.460,-7.377,-2.715,0.685
O4,-0.662,2.847,-0.662,-0.923,-1.483,1.077
C5,0.146,0.429,-0.023,5.884,8.846,-0.551
C6,-0.253,-0.722,-0.112,-6.284,-7.331,0.015
C7,0.434,-1.974,-0.491,2.704,0.085,0.073
C8,1.888,-1.684,-0.590,4.635,1.075,-0.104
N9,3.060,-1.405,-0.645,-4.682,-1.142,0.156
C10,-0.007,-2.425,-1.870,0.621,0.605,0.794
O11,-0.779,-3.300,-1.973,-2.066,-2.245,-0.386
H12,-0.453,1.665,2.597,-0.538,-1.856,2.000
H13,0.708,2.635,1.734,-0.590,0.061,0.034
H14,-0.984,3.384,2.115,1.450,-2.317,-0.387
H15,1.298,0.750,-0.301,-3.020,-0.692,0.987
H16,-1.399,-0.860,0.018,1.878,0.020,-0.020
H17,0.389,-2.804,0.239,-0.727,0.452,-0.406
H18,0.392,-1.961,-2.747,0.650,0.891,-0.550